Reaction energies (calculated, isolated molecules, 298.15 K, machine-learned potential, ±0.03 eV):

reaction: ΔH (eV), ΔG (eV)
C=Cc1cc(Br)ccn1 + O[N+](=O)[O-] → C=Cc1cc(Br)cc([N+](=O)[O-])n1 + O: -1.209, -1.150
C=Cc1cc(Br)ccn1 + Br → BrCCc1cc(Br)ccn1: -0.676, -0.200
C=Cc1cc(Br)ccn1 + O → CC(O)c1cc(Br)ccn1: -0.489, 0.004
C=Cc1cc(Br)ccn1 + [H][H] → CCc1cc(Br)ccn1: -1.238, -0.873
C=Cc1cc(Br)ccn1 + O → OCCc1cc(Br)ccn1: -0.394, 0.111
C=Cc1cc(Br)ccn1 + Cl → CC(Cl)c1cc(Br)ccn1: -0.606, -0.140
C=Cc1cc(Br)ccn1 + O[N+](=O)[O-] → C=Cc1nccc(Br)c1[N+](=O)[O-] + O: -0.913, -0.866
OCn1cc(C(=NO)C(F)(F)F)cn1 + ClCl → ON=C(c1cnn(C(O)Cl)c1)C(F)(F)F + Cl: -1.302, -1.253
OCn1cc(C(=NO)C(F)(F)F)cn1 + O[N+](=O)[O-] → O=[N+]([O-])c1c(C(=NO)C(F)(F)F)cnn1CO + O: -0.850, -0.753
OCn1cc(C(=NO)C(F)(F)F)cn1 + O[N+](=O)[O-] → O=[N+]([O-])c1nn(CO)cc1C(=NO)C(F)(F)F + O: -0.920, -0.855
OCn1cc(C(=NO)C(F)(F)F)cn1 → O=Cn1cc(C(=NO)C(F)(F)F)cn1 + [H][H]: 0.542, 0.186
OCn1cc(C(=NO)C(F)(F)F)cn1 + ClCl → OCn1cc(C(=NO)C(F)(F)F)c(Cl)n1 + Cl: -1.033, -1.015
OCn1cc(C(=NO)C(F)(F)F)cn1 + ClCl → OCn1ncc(C(=NO)C(F)(F)F)c1Cl + Cl: -0.975, -0.956
OCn1cc(C(=NO)C(F)(F)F)cn1 + C → CC(F)(F)F + OCn1cc(C=NO)cn1: -0.173, -0.258
OCn1cc(C(=NO)C(F)(F)F)cn1 + [H][H] → OCn1cc(C(NO)C(F)(F)F)cn1: -0.635, -0.278